Molecules relaxed and distorted, calculated positions (bohr). Atoms in the order of the SMILES, hydrogens last

O=C(Cc1ccncc1)NCCl:

Relaxed:
atom  x (bohr)  y (bohr)  z (bohr)
O1    -0.572    3.448     -4.709
C2    -0.537    1.957     -2.972
C3    -1.528    2.682     -0.368
C4    -0.872    0.919     1.754
C5    -2.575    -0.886    2.625
C6    -1.847    -2.514    4.556
N7    0.425     -2.466    5.648
C8    2.053     -0.732    4.803
C9    1.503     0.978     2.888
N10   0.283     -0.484    -3.244
C11   1.476     -1.267    -5.509
Cl12  4.855     -0.816    -5.421
H13   -0.797    4.570     -0.004
H14   -3.571    2.856     -0.559
H15   -4.451    -1.021    1.825
H16   -3.153    -3.921    5.261
H17   3.887     -0.707    5.708
H18   2.911     2.334     2.291
H19   0.543     -1.528    -1.676
H20   0.778     -0.132    -7.061
H21   1.186     -3.268    -5.834

0.0546 hartree higher:
atom  x (bohr)  y (bohr)  z (bohr)
O1    -0.590    3.390     -4.664
C2    -0.474    1.983     -3.073
C3    -1.497    2.693     -0.463
C4    -1.077    0.946     1.699
C5    -2.507    -0.897    2.606
C6    -1.807    -2.442    4.583
N7    0.375     -2.471    5.659
C8    2.024     -0.753    4.778
C9    1.530     1.003     2.859
N10   0.443     -0.598    -3.177
C11   1.431     -1.339    -5.480
Cl12  4.812     -0.688    -5.289
H13   -0.877    4.718     -0.039
H14   -3.485    2.788     -0.581
H15   -4.445    -0.969    1.852
H16   -2.920    -3.963    5.374
H17   3.910     -0.605    5.562
H18   2.942     2.275     2.188
H19   0.561     -1.464    -1.631
H20   0.811     -0.164    -7.026
H21   1.179     -3.311    -5.710

CP(C)C#CCCC(=O)O:

0.1076 hartree higher:
atom  x (bohr)  y (bohr)  z (bohr)
C1    3.776     -2.427    -5.106
P2    4.123     -2.561    -1.528
C3    3.191     -6.105    -1.223
C4    1.180     -1.037    -0.741
C5    -0.582    0.165     -0.021
C6    -2.937    1.382     0.661
C7    -1.956    3.621     2.762
C8    -4.055    5.153     3.466
O9    -6.484    4.572     2.829
O10   -3.550    6.957     5.159
H11   2.351     -3.435    -5.644
H12   5.463     -3.480    -5.882
H13   4.177     -0.445    -5.698
H14   3.059     -6.376    0.988
H15   4.810     -7.117    -1.800
H16   1.384     -6.233    -2.236
H17   -3.744    2.202     -0.868
H18   -4.136    -0.098    1.936
H19   -0.658    4.836     1.670
H20   -0.988    2.720     4.408
H21   -5.332    7.845     5.707

Relaxed:
atom  x (bohr)  y (bohr)  z (bohr)
C1    3.997     -2.421    -4.966
P2    4.223     -2.642    -1.507
C3    3.246     -5.947    -1.081
C4    1.372     -1.120    -0.669
C5    -0.500    0.014     0.016
C6    -2.714    1.416     0.879
C7    -1.985    3.532     2.693
C8    -4.252    4.995     3.573
O9    -6.406    4.599     2.962
O10   -3.596    6.866     5.172
H11   2.191     -3.119    -5.664
H12   5.527     -3.529    -5.788
H13   4.240     -0.461    -5.541
H14   3.003     -6.333    0.924
H15   4.743     -7.167    -1.797
H16   1.490     -6.362    -2.072
H17   -3.716    2.205     -0.738
H18   -4.034    0.132     1.804
H19   -0.675    4.849     1.804
H20   -1.015    2.787     4.351
H21   -5.144    7.705     5.645